Enthalpies of isomers, computed (isolated molecules, 298.15 K):

C11H11F3O (±0.7 kcal/mol):

isomer: ΔH relative to the lowest isomer listed (kcal/mol)
CCC(=O)Cc1ccc(C(F)(F)F)cc1: 0.0
C/C(=C\OC(F)(F)F)Cc1ccccc1: 13.5

C11H11ClS (±0.6 kcal/mol):

C=CCCC(=S)c1ccc(Cl)cc1: 0.0
S[C@H]1C[C@@H]1/C=C/c1ccc(Cl)cc1: 6.1
CC#CCSCc1ccc(Cl)cc1: 13.6

C5H10ClNO (±0.18 kcal/mol):

NC[C@H](CCl)[C@@H]1CO1: 0.0
NC[C@H](CCl)[C@H]1CO1: 0.1

C9H10O2 (±0.2 kcal/mol):

O[C@H]1C[C@@H]1/C=C/c1ccco1: 0.0
O[C@H]1C[C@H]1/C=C/c1ccco1: 0.2
O[C@H]1C[C@@H]1/C=C\c1ccco1: 0.6
O[C@H]1C[C@H]1/C=C\c1ccco1: 0.8

C13H24N2O2 (±0.3 kcal/mol):

C=C[C@H](C)N1C[C@H](C(=O)O)CC[C@H](N(C)C)C1: 0.0
C=C[C@H](C)N1C[C@@H](C(=O)O)CC[C@@H](N(C)C)C1: 0.1
C=C[C@H](C)N1C[C@@H](C(=O)O)CC[C@H](N(C)C)C1: 1.4
C=C[C@H](C)N1C[C@H](C(=O)O)CC[C@@H](N(C)C)C1: 1.6

C7H11N5O4S2 (±0.3 kcal/mol):

NS(=O)(=O)[C@H]1CC[C@@H](C(=O)Nc2nnns2)CO1: 0.0
NS(=O)(=O)[C@H]1CC[C@H](C(=O)Nc2nnns2)CO1: 2.2

C12H14O3 (±0.2 kcal/mol):

COC(=O)C/C(O)=C/Cc1ccccc1: 0.0
COC(=O)C/C(O)=C\Cc1ccccc1: 2.0

C10H8O3 (±0.2 kcal/mol):

C#C[C@H]1C(=O)OC[C@@H]1c1ccco1: 0.0
C#C[C@H]1C(=O)OC[C@H]1c1ccco1: 1.5